## Geometry of N#C[C@]1(C(F)F)C[C@@H](Oc2cnnc3ccccc23)CCS1, C15H13F2N3OS, computed (gas phase, Å, at the energy minimum)

Rotational constants (GHz): 0.522, 0.139, 0.130

35
N#C[C@]1(C(F)F)C[C@@H](Oc2cnnc3ccccc23)CCS1
C 1.79 1.02 -2.48
C -3.29 -0.14 3.29
F 1.77 3.38 -2.54
N 3.43 -1.03 -2.36
C -0.84 -0.51 -2.40
C -0.26 -0.57 1.16
C -0.59 -0.83 3.51
C 2.74 -0.10 -2.42
C -1.15 -0.51 2.25
C 0.06 -0.31 -1.20
H -1.55 0.31 -2.45
F 3.34 2.41 -1.38
C -1.41 -0.80 4.66
H 3.28 2.37 -3.36
C 0.86 0.99 -1.26
S 0.86 0.94 -4.04
H -2.93 0.08 1.19
H -3.37 -0.44 5.43
H 1.80 -0.99 0.64
C 2.61 2.32 -2.51
H -0.96 -1.05 5.61
H -4.33 0.12 3.22
H 0.67 -1.42 -3.67
C -2.74 -0.46 4.55
N 1.51 -1.22 2.66
H 1.45 1.11 -0.35
C -0.04 -0.59 -3.69
H -0.69 -0.73 -4.55
C -2.51 -0.17 2.16
H 0.74 -1.17 -1.12
H 0.16 1.82 -1.34
N 0.72 -1.18 3.69
H -1.40 -1.44 -2.26
O -0.79 -0.29 -0.05
C 1.05 -0.92 1.41